## Computed acidities (isolated molecules, 298.15 K, from a machine-learned potential, ±0.02 eV)

### CSC(O)C(O)C=O

{"ion_formed": "CSC([O-])C(O)C=O", "atom": "O", "deprotonation_enthalpy_ev": 14.955}
{"ion_formed": "CSC(O)[C-](O)C=O", "atom": "C", "deprotonation_enthalpy_ev": 15.081}
{"ion_formed": "CSC(O)C([O-])C=O", "atom": "O", "deprotonation_enthalpy_ev": 15.149}

### NC(=O)C(O)C(O)C=O

{"ion_formed": "[NH-]C(=O)C(O)C(O)C=O", "atom": "N", "deprotonation_enthalpy_ev": 14.738}
{"ion_formed": "NC(=O)C([O-])C(O)C=O", "atom": "O", "deprotonation_enthalpy_ev": 14.956}
{"ion_formed": "NC(=O)C(O)C([O-])C=O", "atom": "O", "deprotonation_enthalpy_ev": 15.037}
{"ion_formed": "NC(=O)C(O)[C-](O)C=O", "atom": "C", "deprotonation_enthalpy_ev": 15.051}
{"ion_formed": "NC(=O)[C-](O)C(O)C=O", "atom": "C", "deprotonation_enthalpy_ev": 15.748}

### NCC(O)C(O)C=O

{"ion_formed": "NCC([O-])C(O)C=O", "atom": "O", "deprotonation_enthalpy_ev": 15.197}
{"ion_formed": "NCC(O)[C-](O)C=O", "atom": "C", "deprotonation_enthalpy_ev": 15.341}
{"ion_formed": "NCC(O)C([O-])C=O", "atom": "O", "deprotonation_enthalpy_ev": 15.376}

### O=CC(O)C(O)B(O)O

{"ion_formed": "O=CC(O)C([O-])B(O)O", "atom": "O", "deprotonation_enthalpy_ev": 14.971}
{"ion_formed": "O=CC(O)C(O)B([O-])O", "atom": "O", "deprotonation_enthalpy_ev": 14.977}
{"ion_formed": "O=CC([O-])C(O)B(O)O", "atom": "O", "deprotonation_enthalpy_ev": 14.987}
{"ion_formed": "O=C[C-](O)C(O)B(O)O", "atom": "C", "deprotonation_enthalpy_ev": 15.081}

### O=CC(O)C(O)C=O

{"ion_formed": "O=CC([O-])C(O)C=O", "atom": "O", "deprotonation_enthalpy_ev": 14.943}
{"ion_formed": "O=C[C-](O)C(O)C=O", "atom": "C", "deprotonation_enthalpy_ev": 15.049}

### O=CC(O)C(O)CCO

{"ion_formed": "O=CC([O-])C(O)CCO", "atom": "O", "deprotonation_enthalpy_ev": 15.137}
{"ion_formed": "O=C[C-](O)C(O)CCO", "atom": "C", "deprotonation_enthalpy_ev": 15.156}
{"ion_formed": "O=CC(O)C([O-])CCO", "atom": "O", "deprotonation_enthalpy_ev": 15.372}

### O=CC(O)C(O)CCl

{"ion_formed": "O=CC(O)C([O-])CCl", "atom": "O", "deprotonation_enthalpy_ev": 15.011}
{"ion_formed": "O=CC([O-])C(O)CCl", "atom": "O", "deprotonation_enthalpy_ev": 15.069}
{"ion_formed": "O=C[C-](O)C(O)CCl", "atom": "C", "deprotonation_enthalpy_ev": 15.120}

### O=CC(O)C(O)F

{"ion_formed": "O=CC(O)C([O-])F", "atom": "O", "deprotonation_enthalpy_ev": 14.684}
{"ion_formed": "O=C[C-](O)C(O)F", "atom": "C", "deprotonation_enthalpy_ev": 14.966}

### O=CC(O)C(O)O

{"ion_formed": "O=CC(O)C([O-])O", "atom": "O", "deprotonation_enthalpy_ev": 14.920}
{"ion_formed": "O=CC([O-])C(O)O", "atom": "O", "deprotonation_enthalpy_ev": 15.058}
{"ion_formed": "O=C[C-](O)C(O)O", "atom": "C", "deprotonation_enthalpy_ev": 15.131}

### O=CC(O)C(O)S

{"ion_formed": "O=CC(O)C(O)[S-]", "atom": "S", "deprotonation_enthalpy_ev": 14.445}
{"ion_formed": "O=CC(O)C([O-])S", "atom": "O", "deprotonation_enthalpy_ev": 14.832}
{"ion_formed": "O=C[C-](O)C(O)S", "atom": "C", "deprotonation_enthalpy_ev": 15.092}
{"ion_formed": "O=CC([O-])C(O)S", "atom": "O", "deprotonation_enthalpy_ev": 15.144}

### C#CC(O)C(O)CC=C

{"ion_formed": "C#CC(O)C([O-])CC=C", "atom": "O", "deprotonation_enthalpy_ev": 15.322}
{"ion_formed": "C#CC([O-])C(O)CC=C", "atom": "O", "deprotonation_enthalpy_ev": 15.392}
{"ion_formed": "[C-]#CC(O)C(O)CC=C", "atom": "C", "deprotonation_enthalpy_ev": 15.782}

### C#CCC(O)C(O)CC

{"ion_formed": "C#CCC([O-])C(O)CC", "atom": "O", "deprotonation_enthalpy_ev": 15.523}
{"ion_formed": "C#CCC(O)C([O-])CC", "atom": "O", "deprotonation_enthalpy_ev": 15.550}
{"ion_formed": "[C-]#CCC(O)C(O)CC", "atom": "C", "deprotonation_enthalpy_ev": 15.932}